# Deprotonation enthalpies, computed (gas phase, 298.15 K, from a machine-learned potential, ±2 kJ/mol)

## O=C(O)CC(=O)C1CC1

| ion formed | atom | deprotonation enthalpy (kJ/mol) |
| --- | --- | --- |
| O=C(O)[CH-]C(=O)C1CC1 | C | 1383.8 |
| O=C([O-])CC(=O)C1CC1 | O | 1410.7 |

## O=C(O)CC(=O)CC(=O)CCl

| ion formed | atom | deprotonation enthalpy (kJ/mol) |
| --- | --- | --- |
| O=C([O-])CC(=O)CC(=O)CCl | O | 1358.1 |
| O=C(O)CC(=O)[CH-]C(=O)CCl | C | 1373.6 |
| O=C(O)[CH-]C(=O)CC(=O)CCl | C | 1374.5 |
| O=C(O)CC(=O)CC(=O)[CH-]Cl | C | 1438.3 |